**Conformers, calculated (gas phase, atoms numbered as in the SMILES, hydrogens last, machine-learned potential, ±0.1 kcal/mol)**

**[N-]=[N+]=NC(=O)[C@@H]1CCC[C@@H](Cc2ccccc2)C1**

conformer  shape                                                                                                                 ΔE (kcal/mol)
1          N2-N3-C4-O5 2°; N3-C4-C6-C7 178°; C9-C10-C11-C12 -174°; C10-C11-C12-C13 71°; C4 on C6 axial; C11 on C10 equatorial    0.00
2          N2-N3-C4-O5 0°; N3-C4-C6-C7 -52°; C9-C10-C11-C12 -62°; C10-C11-C12-C13 -71°; C4 on C6 axial; C11 on C10 equatorial    0.18
3          N2-N3-C4-O5 -1°; N3-C4-C6-C7 174°; C9-C10-C11-C12 -61°; C10-C11-C12-C13 -71°; C4 on C6 axial; C11 on C10 equatorial   0.35
4          N2-N3-C4-O5 0°; N3-C4-C6-C7 -57°; C9-C10-C11-C12 -176°; C10-C11-C12-C13 -110°; C4 on C6 axial; C11 on C10 equatorial  0.50

**[N-]=[N+]=NC(=O)[C@@H]1CCC[C@H](Cc2ccccc2)C1**

conformer  shape                                                                                                                     ΔE (kcal/mol)
1          N2-N3-C4-O5 2°; N3-C4-C6-C7 -158°; C9-C10-C11-C12 174°; C10-C11-C12-C13 -74°; C4 on C6 equatorial; C11 on C10 equatorial  0.00
2          N2-N3-C4-O5 -1°; N3-C4-C6-C7 -76°; C9-C10-C11-C12 171°; C10-C11-C12-C13 100°; C4 on C6 equatorial; C11 on C10 equatorial  0.05
3          N2-N3-C4-O5 -1°; N3-C4-C6-C7 -74°; C9-C10-C11-C12 62°; C10-C11-C12-C13 74°; C4 on C6 equatorial; C11 on C10 equatorial    0.10
4          N2-N3-C4-O5 0°; N3-C4-C6-C7 -163°; C9-C10-C11-C12 61°; C10-C11-C12-C13 -106°; C4 on C6 equatorial; C11 on C10 equatorial  0.11
5          N2-N3-C4-O5 1°; N3-C4-C6-C7 -167°; C9-C10-C11-C12 -64°; C10-C11-C12-C13 88°; C4 on C6 equatorial; C11 on C10 equatorial   0.73

**[N-]=[N+]=NC(=O)[C@@H]1CCC[C@H]([N+](=O)[O-])C1**

conformer  shape                                                                                               ΔE (kcal/mol)
1          N2-N3-C4-O5 -1°; N3-C4-C6-C7 -71°; C9-C10-N11-O12 118°; C4 on C6 equatorial; N11 on C10 equatorial  0.00
2          N2-N3-C4-O5 1°; N3-C4-C6-C7 -164°; C9-C10-N11-O12 116°; C4 on C6 equatorial; N11 on C10 equatorial  0.09
3          N2-N3-C4-O5 -1°; N3-C4-C6-C7 62°; C9-C10-N11-O12 -64°; C4 on C6 equatorial; N11 on C10 equatorial   0.65